Bond lengths and angles, computed (isolated molecules, atoms numbered as in the SMILES, hydrogens last):

CCOc1c(O)ncnc1C(=O)c1ccnnc1

bond	length (Å)
C1-C2	1.505
C2-O3	1.442
O3-C4	1.352
C4:C5	1.407
C5-O6	1.336
C5:N7	1.319
N7:C8	1.338
C8:N9	1.322
N9:C10	1.345
C10-C11	1.503
C11=O12	1.212
C11-C13	1.492
C13:C14	1.381
C14:C15	1.390
C15:N16	1.333
N16:N17	1.331
N17:C18	1.332
C10:C4	1.383
C18:C13	1.396

angle	value (degrees)
C1-C2-O3	107.1
C2-O3-C4	114.3
O3-C4-C5	122.4
O3-C4-C10	122.2
C5-C4-C10	115.3
C4-C5-O6	118.8
C4-C5-N7	122.4
O6-C5-N7	118.8
C5-N7-C8	116.8
N7-C8-N9	126.6
C8-N9-C10	115.8
N9-C10-C11	116.4
N9-C10-C4	123.1
C11-C10-C4	120.4

O=C(/C=C\C1CCC1)OCO

bond	length (Å)
O1=C2	1.213
C2-C3	1.474
C3=C4	1.340
C4-C5	1.482
C5-C6	1.552
C6-C7	1.543
C7-C8	1.543
C2-O9	1.346
O9-C10	1.437
C10-O11	1.380
C8-C5	1.552

angle	value (degrees)
O1-C2-C3	127.4
O1-C2-O9	122.3
C3-C2-O9	110.3
C2-C3-C4	125.5
C3-C4-C5	129.2
C4-C5-C6	117.2
C4-C5-C8	117.3
C6-C5-C8	87.3
C5-C6-C7	88.4
C6-C7-C8	88.0
C7-C8-C5	88.4
C2-O9-C10	113.8
O9-C10-O11	112.5

CO[C@@H]([C@@H]1N[C@@H]1F)[C@H](C#N)C[C@H]1CC[C@H](Cl)C1

bond	length (Å)
C1-O2	1.419
O2-C3	1.413
C3-C4	1.504
C4-N5	1.485
N5-C6	1.430
C6-F7	1.356
C3-C8	1.535
C8-C9	1.467
C9#N10	1.156
C8-C11	1.531
C11-C12	1.520
C12-C13	1.550
C13-C14	1.541
C14-C15	1.521
C15-Cl16	1.801
C15-C17	1.518
C6-C4	1.470
C17-C12	1.533

angle	value (degrees)
C1-O2-C3	113.6
O2-C3-C4	111.6
O2-C3-C8	105.0
C4-C3-C8	111.4
C3-C4-N5	115.9
C3-C4-C6	121.0
N5-C4-C6	57.9
C4-N5-C6	60.5
N5-C6-F7	114.4
N5-C6-C4	61.6
F7-C6-C4	119.4
C3-C8-C9	111.4
C3-C8-C11	111.6
C9-C8-C11	110.7

CO[C@@H]([C@H]1N[C@@H]1F)[C@@H](C#N)C[C@@H]1CC[C@@H](Cl)C1

bond	length (Å)
C1-O2	1.414
O2-C3	1.405
C3-C4	1.508
C4-N5	1.488
N5-C6	1.434
C6-F7	1.361
C3-C8	1.529
C8-C9	1.468
C9#N10	1.156
C8-C11	1.531
C11-C12	1.521
C12-C13	1.552
C13-C14	1.539
C14-C15	1.520
C15-Cl16	1.801
C15-C17	1.518
C6-C4	1.467
C17-C12	1.535

angle	value (degrees)
C1-O2-C3	113.1
O2-C3-C4	112.2
O2-C3-C8	107.9
C4-C3-C8	111.0
C3-C4-N5	114.2
C3-C4-C6	122.6
N5-C4-C6	58.1
C4-N5-C6	60.2
N5-C6-F7	117.3
N5-C6-C4	61.7
F7-C6-C4	117.0
C3-C8-C9	110.3
C3-C8-C11	112.5
C9-C8-C11	111.0

C=CCC(=O)NCc1ccc(Cl)cc1

bond	length (Å)
C1=C2	1.333
C2-C3	1.496
C3-C4	1.523
C4=O5	1.220
C4-N6	1.355
N6-C7	1.451
C7-C8	1.507
C8:C9	1.397
C9:C10	1.388
C10:C11	1.390
C11-Cl12	1.732
C11:C13	1.386
C13:C14	1.392
C14:C8	1.391

angle	value (degrees)
C1-C2-C3	124.1
C2-C3-C4	115.2
C3-C4-O5	121.5
C3-C4-N6	115.4
O5-C4-N6	123.0
C4-N6-C7	121.7
N6-C7-C8	113.0
C7-C8-C9	120.1
C7-C8-C14	120.9
C9-C8-C14	119.0
C8-C9-C10	120.6
C9-C10-C11	119.2
C10-C11-Cl12	119.4
C10-C11-C13	121.2

NCCOC(=O)[C@@H](N)C=O

bond	length (Å)
N1-C2	1.458
C2-C3	1.510
C3-O4	1.446
O4-C5	1.330
C5=O6	1.205
C5-C7	1.519
C7-N8	1.447
C7-C9	1.526
C9=O10	1.205

angle	value (degrees)
N1-C2-C3	109.9
C2-C3-O4	110.4
C3-O4-C5	116.2
O4-C5-O6	125.7
O4-C5-C7	111.0
O6-C5-C7	123.3
C5-C7-N8	114.6
C5-C7-C9	109.2
N8-C7-C9	108.0
C7-C9-O10	124.8